## Enthalpies of homolysis (computed, isolated molecules, 298.15 K, some bonds left out, machine-learned potential, ±0.02 eV)

### COC1CCC(Br)CC1S

| bond | radicals formed | enthalpy of homolysis (eV) |
| --- | --- | --- |
| C-H | COC1[CH]CC(Br)CC1S + [H] | 4.335 |
| C-H | COC1CC[C](Br)CC1S + [H] | 4.252 |
| C-H | COC1C[CH]C(Br)CC1S + [H] | 4.188 |
| C-H | [CH2]OC1CCC(Br)CC1S + [H] | 4.164 |
| C-H | CO[C]1CCC(Br)CC1S + [H] | 4.105 |
| C-H | COC1CCC(Br)C[C]1S + [H] | 4.017 |
| S-H | COC1CCC(Br)CC1[S] + [H] | 3.827 |
| C-O | C[O] + SC1[CH]CCC(Br)C1 | 3.774 |
| C-O | [CH3] + [O]C1CCC(Br)CC1S | 3.658 |
| C-S | COC1[CH]CC(Br)CC1 + [SH] | 3.287 |
| C-Br | COC1CC[CH]CC1S + [Br] | 3.134 |

### C=CC(OC(=O)CBr)C(C)C

| bond | radicals formed | enthalpy of homolysis (eV) |
| --- | --- | --- |
| C-H | [CH]=CC(OC(=O)CBr)C(C)C + [H] | 4.842 |
| C-H | C=[C]C(OC(=O)CBr)C(C)C + [H] | 4.749 |
| C-H | [CH2]C(C)C(C=C)OC(=O)CBr + [H] | 4.429 |
| C-C | [CH]=C + CC(C)[CH]OC(=O)CBr | 4.332 |
| C-O | C=CC([O])C(C)C + O=[C]CBr | 4.297 |
| C-H | C=CC(OC(=O)CBr)[C](C)C + [H] | 4.218 |
| C-H | C=CC(OC(=O)[CH]Br)C(C)C + [H] | 4.081 |
| C-C | C=CC([CH]C)OC(=O)CBr + [CH3] | 3.879 |
| C-C | C=CC(O[C]=O)C(C)C + [CH2]Br | 3.853 |
| C-H | C=C[C](OC(=O)CBr)C(C)C + [H] | 3.792 |
| C-O | C=C[CH]C(C)C + [O]C(=O)CBr | 3.366 |
| C-C | C=C[CH]OC(=O)CBr + C[CH]C | 3.219 |
| C-Br | [CH2]C(=O)OC(C=C)C(C)C + [Br] | 2.758 |

### CCc1cnc2c(n1)C(C)(C(C)[N+](=O)[O-])CCCC2

| bond | radicals formed | enthalpy of homolysis (eV) |
| --- | --- | --- |
| C-H | CCc1[c]nc2c(n1)C(C)(C(C)[N+](=O)[O-])CCCC2 + [H] | 4.645 |
| C-H | [CH2]Cc1cnc2c(n1)C(C)(C(C)[N+](=O)[O-])CCCC2 + [H] | 4.440 |
| C-H | [CH2]C([N+](=O)[O-])C1(C)CCCCc2ncc(CC)nc21 + [H] | 4.420 |
| C-H | [CH2]C1(C(C)[N+](=O)[O-])CCCCc2ncc(CC)nc21 + [H] | 4.378 |
| C-C | [CH2]C + CC([N+](=O)[O-])C1(C)CCCCc2nc[c]nc21 | 4.330 |
| C-H | CCc1cnc2c(n1)C(C)(C(C)[N+](=O)[O-])CC[CH]C2 + [H] | 4.236 |
| C-H | CCc1cnc2c(n1)C(C)(C(C)[N+](=O)[O-])C[CH]CC2 + [H] | 4.185 |
| C-H | CCc1cnc2c(n1)C(C)(C(C)[N+](=O)[O-])[CH]CCC2 + [H] | 4.157 |
| C-H | CCc1cnc2c(n1)C(C)([C](C)[N+](=O)[O-])CCCC2 + [H] | 4.067 |
| C-H | CCc1cnc2c(n1)C(C)(C(C)[N+](=O)[O-])CCC[CH]2 + [H] | 3.959 |
| C-H | C[CH]c1cnc2c(n1)C(C)(C(C)[N+](=O)[O-])CCCC2 + [H] | 3.800 |
| C-C | CCc1cnc2c(n1)C(C)([CH][N+](=O)[O-])CCCC2 + [CH3] | 3.734 |
| C-C | [CH3] + [CH2]c1cnc2c(n1)C(C)(C(C)[N+](=O)[O-])CCCC2 | 3.415 |
| C-C | CCc1cnc2c(n1)[C](C(C)[N+](=O)[O-])CCCC2 + [CH3] | 3.329 |
| C-C | CCc1cnc2c(n1)[C](C)CCCC2 + C[CH][N+](=O)[O-] | 3.023 |

### NC(=O)COC(=O)C(N)[N+](=O)[O-]

| bond | radicals formed | enthalpy of homolysis (eV) |
| --- | --- | --- |
| N-H | [NH]C(=O)COC(=O)C(N)[N+](=O)[O-] + [H] | 5.060 |
| N-H | [NH]C(C(=O)OCC(N)=O)[N+](=O)[O-] + [H] | 4.654 |
| C-N | [NH2] + NC(C(=O)OC[C]=O)[N+](=O)[O-] | 4.485 |
| C-O | NC(=O)C[O] + NC([C]=O)[N+](=O)[O-] | 4.413 |
| C-H | NC(=O)[CH]OC(=O)C(N)[N+](=O)[O-] + [H] | 4.192 |
| C-N | NC(=O)COC(=O)[CH][N+](=O)[O-] + [NH2] | 3.944 |
| C-O | [CH2]C(N)=O + NC(C([O])=O)[N+](=O)[O-] | 3.937 |
| C-C | N[C]=O + [CH2]OC(=O)C(N)[N+](=O)[O-] | 3.831 |
| C-H | N[C](C(=O)OCC(N)=O)[N+](=O)[O-] + [H] | 3.524 |
| C-C | NC(=O)CO[C]=O + N[CH][N+](=O)[O-] | 3.302 |
| C-N | N[CH]C(=O)OCC(N)=O + O=[N+][O-] | 1.844 |

### CC(C)c1cc(C=O)ccn1

| bond | radicals formed | enthalpy of homolysis (eV) |
| --- | --- | --- |
| C-H | CC(C)c1[c]c(C=O)ccn1 + [H] | 4.986 |
| C-H | CC(C)c1cc(C=O)[c]cn1 + [H] | 4.948 |
| C-H | CC(C)c1cc(C=O)c[c]n1 + [H] | 4.643 |
| C-H | [CH2]C(C)c1cc(C=O)ccn1 + [H] | 4.439 |
| C-C | C[CH]C + O=Cc1c[c]ncc1 | 4.274 |
| C-C | CC(C)c1c[c]ccn1 + [CH]=O | 4.188 |
| C-H | CC(C)c1cc([C]=O)ccn1 + [H] | 3.960 |
| C-H | C[C](C)c1cc(C=O)ccn1 + [H] | 3.739 |
| C-C | [CH3] + C[CH]c1cc(C=O)ccn1 | 3.346 |

### C=C(C)CCO

| bond | radicals formed | enthalpy of homolysis (eV) |
| --- | --- | --- |
| C-H | [CH]=C(C)CCO + [H] | 4.850 |
| O-H | C=C(C)CC[O] + [H] | 4.604 |
| C-C | C=[C]C + [CH2]CO | 4.320 |
| C-C | C=[C]CCO + [CH3] | 4.304 |
| C-O | [CH2]CC(=C)C + [OH] | 4.136 |
| C-H | C=C(C)C[CH]O + [H] | 4.090 |
| C-H | C=C(C)[CH]CO + [H] | 3.874 |
| C-H | [CH2]C(=C)CCO + [H] | 3.841 |
| C-C | [CH2]C(=C)C + [CH2]O | 3.228 |

### ON=C(B(O)O)c1ccc2ccccc2c1

| bond | radicals formed | enthalpy of homolysis (eV) |
| --- | --- | --- |
| B-O | O[B]C(=NO)c1ccc2ccccc2c1 + [OH] | 6.557 |
| C-H | ON=C(B(O)O)c1ccc2ccc[c]c2c1 + [H] | 4.909 |
| C-H | ON=C(B(O)O)c1ccc2[c]cccc2c1 + [H] | 4.904 |
| C-H | ON=C(B(O)O)c1c[c]c2ccccc2c1 + [H] | 4.898 |
| C-H | ON=C(B(O)O)c1[c]c2ccccc2cc1 + [H] | 4.894 |
| C-H | ON=C(B(O)O)c1ccc2cc[c]cc2c1 + [H] | 4.892 |
| C-H | ON=C(B(O)O)c1ccc2c[c]ccc2c1 + [H] | 4.888 |
| C-H | ON=C(B(O)O)c1[c]cc2ccccc2c1 + [H] | 4.878 |
| C-B | ON=[C]c1ccc2ccccc2c1 + O[B]O | 4.710 |
| O-H | [O]N=C(B(O)O)c1ccc2ccccc2c1 + [H] | 3.501 |
| N-O | [OH] + [N]=C(B(O)O)c1ccc2ccccc2c1 | 2.632 |